Calculated bond lengths and angles (gas phase, atoms numbered as in the SMILES, hydrogens last)

**CP(C)C[C@H](O)[C@@H](O)c1ccc([N+](=O)[O-])cc1**

bond	length (Å)
C1-P2	1.834
P2-C3	1.832
P2-C4	1.848
C4-C5	1.520
C5-O6	1.423
C5-C7	1.529
C7-O8	1.413
C7-C9	1.504
C9:C10	1.395
C10:C11	1.388
C11:C12	1.386
C12-N13	1.468
N13=O14	1.223
N13-O15	1.222
C12:C16	1.386
C16:C17	1.388
C17:C9	1.394

angle	value (degrees)
C1-P2-C3	99.8
C1-P2-C4	99.5
C3-P2-C4	99.3
P2-C4-C5	111.0
C4-C5-O6	111.1
C4-C5-C7	113.8
O6-C5-C7	104.5
C5-C7-O8	109.3
C5-C7-C9	111.6
O8-C7-C9	108.5
C7-C9-C10	120.0
C7-C9-C17	120.5
C10-C9-C17	119.5
C9-C10-C11	120.5

**N#Cc1cccc(CO[C@]2(C(=O)O)CCNC2)c1**

bond	length (Å)
N1#C2	1.158
C2-C3	1.435
C3:C4	1.394
C4:C5	1.390
C5:C6	1.388
C6:C7	1.397
C7-C8	1.498
C8-O9	1.425
O9-C10	1.398
C10-C11	1.539
C11=O12	1.201
C11-O13	1.337
C10-C14	1.549
C14-C15	1.535
C15-N16	1.471
N16-C17	1.461
C7:C18	1.386
C18:C3	1.398
C17-C10	1.540

angle	value (degrees)
N1-C2-C3	179.6
C2-C3-C4	120.1
C2-C3-C18	119.6
C4-C3-C18	120.4
C3-C4-C5	119.4
C4-C5-C6	120.4
C5-C6-C7	120.3
C6-C7-C8	119.3
C6-C7-C18	119.7
C8-C7-C18	121.0
C7-C8-O9	108.1
C8-O9-C10	114.4
O9-C10-C11	111.2
O9-C10-C14	108.6

**C=C[C@H](N)OC/C=C/C(F)F**

bond	length (Å)
C1=C2	1.330
C2-C3	1.498
C3-N4	1.428
C3-O5	1.435
O5-C6	1.415
C6-C7	1.490
C7=C8	1.330
C8-C9	1.484
C9-F10	1.361
C9-F11	1.363

angle	value (degrees)
C1-C2-C3	123.7
C2-C3-N4	110.3
C2-C3-O5	110.1
N4-C3-O5	109.6
C3-O5-C6	113.2
O5-C6-C7	107.8
C6-C7-C8	123.9
C7-C8-C9	121.8
C8-C9-F10	110.3
C8-C9-F11	110.4
F10-C9-F11	106.3

**C#CC/C=C/C=C\C=C\CO**

bond	length (Å)
C1#C2	1.205
C2-C3	1.460
C3-C4	1.504
C4=C5	1.339
C5-C6	1.450
C6=C7	1.350
C7-C8	1.450
C8=C9	1.339
C9-C10	1.491
C10-O11	1.416

angle	value (degrees)
C1-C2-C3	179.3
C2-C3-C4	114.4
C3-C4-C5	125.4
C4-C5-C6	122.6
C5-C6-C7	125.8
C6-C7-C8	126.0
C7-C8-C9	122.3
C8-C9-C10	124.7
C9-C10-O11	109.9